**Reaction thermochemistry, computed (gas phase, 298.15 K, machine-learned potential, ±4 kJ/mol)**

| reaction | ΔH (kJ/mol) |
| --- | --- |
| CC(O)c1nc(N(C)C)cc(C(F)(F)F)n1 = C=Cc1nc(N(C)C)cc(C(F)(F)F)n1 + water, O | 47.6 |
| acetic acid, CC(=O)O + CS(=O)(=O)c1ccc2ccc(O)nc2c1 = CC(=O)Oc1ccc2ccc(S(C)(=O)=O)cc2n1 + water, O | 33.7 |